Electron affinities of radicals (computed, gas phase, 298.15 K, ±2 kJ/mol)

| radical | anion | electron affinity (kJ/mol) |
| --- | --- | --- |
| [O]CCOC1CCC1 | [O-]CCOC1CCC1 | 197.1 |
| [O]CCOC1CCNC1 | [O-]CCOC1CCNC1 | 206.8 |
| OCCOC1CC[N]C1 | OCCOC1CC[N-]C1 | 90.3 |